## Heats of reaction, computed (gas phase, 298.15 K, ±0.02 to 0.05 eV)

reaction: reaction enthalpy (eV)
CC(=O)Nc1cccc(NC(=O)CC(C)C)c1 + ClCl = CC(=O)Nc1cccc(NC(=O)CC(C)CCl)c1 + Cl: -1.309
CC(=O)Nc1cccc(NC(=O)CC(C)C)c1 + O[N+](=O)[O-] = CC(=O)Nc1cccc(NC(=O)CC(C)C)c1[N+](=O)[O-] + O: -1.189
N#CCN1CC1 + C = CC#N + CN1CC1: 0.047
N#CCN1CC1 + C = C#N + CCN1CC1: 0.301
COC(=O)c1ccc(Br)nn1 + ClCl = COC(=O)c1nnc(Br)cc1Cl + Cl: -1.020
COC(=O)c1ccc(Br)nn1 + O = CO + O=C(O)c1ccc(Br)nn1: 0.103
ClC1C=CCOO1 + BrBr = ClC1OOCC(Br)C1Br: -1.117
ClC1C=CCOO1 + [H][H] = ClC1CCCOO1: -1.302
CC(=O)OCC(CCCc1ccccc1)C(C)C + C = CC(C)CCCCc1ccccc1 + CCOC(C)=O: 0.162
CC(=O)OCC(CCCc1ccccc1)C(C)C + ClCl = CC(=O)OCC(CCCc1ccccc1Cl)C(C)C + Cl: -1.230
C1CCC2SOCC2C1 + ClCl = ClC12CCCCC1SOC2 + Cl: -1.395
C1CCC2SOCC2C1 + ClCl = ClC1CCCC2COSC12 + Cl: -1.352